# Bond dissociation enthalpies of CNc1nn[nH]c1CCC(C(=O)OC)c1onc(P(C)CF)c1C (computed, isolated molecules, 298.15 K, some bonds left out, ±0.8 kcal/mol)

| bond | radicals formed | bond dissociation enthalpy (kcal/mol) |
| --- | --- | --- |
| C-N | methyl radical, [CH3] + COC(=O)C(CCc1[nH]nnc1[NH])c1onc(P(C)CF)c1C | 68.3 |
| C-P | CNc1nn[nH]c1CCC(C(=O)OC)c1onc([P]C)c1C + [CH2]F | 70.1 |
| C-P | CNc1nn[nH]c1CCC(C(=O)OC)c1onc([P]CF)c1C + methyl radical, [CH3] | 74.3 |
| C-C | [CH2]c1[nH]nnc1NC + [CH2]C(C(=O)OC)c1onc(P(C)CF)c1C | 79.1 |
| C-C | [CH2]Cc1[nH]nnc1NC + COC(=O)[CH]c1onc(P(C)CF)c1C | 79.6 |
| N-H | CNC1=C(CCC(C(=O)OC)c2onc(P(C)CF)c2C)[N]N=N1 + hydrogen atom, [H] | 80.1 |
| C-C | CNc1nn[nH]c1CC[CH]c1onc(P(C)CF)c1C + CO[C]=O | 80.2 |
| C-H | CNc1nn[nH]c1[CH]CC(C(=O)OC)c1onc(P(C)CF)c1C + hydrogen atom, [H] | 84.1 |
| C-H | CNc1nn[nH]c1CC[C](C(=O)OC)c1onc(P(C)CF)c1C + hydrogen atom, [H] | 84.5 |
| N-H | C[N]c1nn[nH]c1CCC(C(=O)OC)c1onc(P(C)CF)c1C + hydrogen atom, [H] | 84.6 |
| C-H | [CH2]c1c(P(C)CF)noc1C(CCc1[nH]nnc1NC)C(=O)OC + hydrogen atom, [H] | 92.4 |
| C-P | CNc1nn[nH]c1CCC(C(=O)OC)c1on[c]c1C + C[P]CF | 92.8 |
| C-H | [CH2]Nc1nn[nH]c1CCC(C(=O)OC)c1onc(P(C)CF)c1C + hydrogen atom, [H] | 93.6 |
| C-H | CNc1nn[nH]c1CCC(C(=O)OC)c1onc(P(C)[CH]F)c1C + hydrogen atom, [H] | 96.4 |
| C-H | [CH2]P(CF)c1noc(C(CCc2[nH]nnc2NC)C(=O)OC)c1C + hydrogen atom, [H] | 97.9 |
| C-H | CNc1nn[nH]c1C[CH]C(C(=O)OC)c1onc(P(C)CF)c1C + hydrogen atom, [H] | 100.1 |
| C-O | CNc1nn[nH]c1CCC([C]=O)c1onc(P(C)CF)c1C + methoxy radical, C[O] | 101.1 |
| C-F | [CH2]P(C)c1noc(C(CCc2[nH]nnc2NC)C(=O)OC)c1C + fluorine atom, [F] | 104.5 |
| C-N | C[NH] + COC(=O)C(CCc1[c]nn[nH]1)c1onc(P(C)CF)c1C | 105.3 |
| C-C | CNc1nn[nH]c1CC[CH]C(=O)OC + Cc1[c]onc1P(C)CF | 106.0 |
| C-C | CNc1[c][nH]nn1 + [CH2]CC(C(=O)OC)c1onc(P(C)CF)c1C | 107.1 |
| C-C | CNc1nn[nH]c1CCC(C(=O)OC)c1[c]c(P(C)CF)no1 + methyl radical, [CH3] | 111.7 |